## Calculated enthalpies of isomers of C10H7FO (isolated molecules, 298.15 K, ±2 kJ/mol)

isomer: enthalpy above the lowest of these (kJ/mol)
- O=C=C/C=C/c1ccc(F)cc1: 0
- O=CC=C=Cc1ccc(F)cc1: 49
- C#CCC(=O)c1cccc(F)c1: 57
- C#Cc1cccc(C(=O)CF)c1: 66
- O=C[C@@H]1C=C1c1ccc(F)cc1: 118